Reaction thermochemistry, calculated (isolated molecules, 298.15 K, machine-learned potential, ±0.03 eV):

| reaction | type | reaction enthalpy (eV) |
| --- | --- | --- |
| Cc1cccc(CCC(N)=O)c1 + O (water) = Cc1cccc(CCC(=O)O)c1 + N (ammonia) | hydrolysis of the C(=O)-N bond | 0.047 |
| Cc1cccc(CCC(N)=O)c1 + O[N+](=O)[O-] (nitric acid) = Cc1cccc(CCC(N)=O)c1[N+](=O)[O-] + O (water) | nitration of the aromatic ring with nitric acid | -1.259 |
| Cc1cccc(CCC(N)=O)c1 + ClCl (chlorine) = Cc1cccc(C(Cl)CC(N)=O)c1 + Cl (hydrogen chloride) | chlorination of a saturated carbon | -1.271 |
| Cc1cccc(CCC(N)=O)c1 + ClCl (chlorine) = Cc1ccc(Cl)c(CCC(N)=O)c1 + Cl (hydrogen chloride) | chlorination of the aromatic ring | -1.324 |
| Cc1cccc(CCC(N)=O)c1 + O[N+](=O)[O-] (nitric acid) = Cc1cc(CCC(N)=O)cc([N+](=O)[O-])c1 + O (water) | nitration of the aromatic ring with nitric acid | -1.373 |
| Cc1cccc(CCC(N)=O)c1 + C (methane) = CCCc1cccc(C)c1 + NC=O (formamide) | exchange of groups with methane | 0.409 |
| Cc1cccc(CCC(N)=O)c1 + ClCl (chlorine) = Cc1cc(Cl)cc(CCC(N)=O)c1 + Cl (hydrogen chloride) | chlorination of the aromatic ring | -1.301 |
| Cc1cccc(CCC(N)=O)c1 + ClCl (chlorine) = Cc1cccc(CC(Cl)C(N)=O)c1 + Cl (hydrogen chloride) | chlorination of a saturated carbon | -1.284 |
| Cc1cccc(CCCN)c1 + O[N+](=O)[O-] (nitric acid) = Cc1cc(CCCN)cc([N+](=O)[O-])c1 + O (water) | nitration of the aromatic ring with nitric acid | -1.382 |
| Cc1cccc(CCCN)c1 + ClCl (chlorine) = Cc1ccc(Cl)c(CCCN)c1 + Cl (hydrogen chloride) | chlorination of the aromatic ring | -1.319 |
| Cc1cccc(CCCN)c1 + ClCl (chlorine) = NCCCc1cccc(CCl)c1 + Cl (hydrogen chloride) | chlorination of a saturated carbon | -1.200 |
| Cc1cccc(CCCN)c1 + O[N+](=O)[O-] (nitric acid) = Cc1ccc([N+](=O)[O-])c(CCCN)c1 + O (water) | nitration of the aromatic ring with nitric acid | -1.268 |
| Cc1cccc(CCCN)c1 + ClCl (chlorine) = Cc1cccc(CCCN)c1Cl + Cl (hydrogen chloride) | chlorination of the aromatic ring | -1.343 |
| Cc1cccc(CCCN)c1 + ClCl (chlorine) = Cc1cccc(C(Cl)CCN)c1 + Cl (hydrogen chloride) | chlorination of a saturated carbon | -1.332 |
| Cc1cccc(CCCN)c1 + C (methane) = CCCN + Cc1cccc(C)c1 | exchange of groups with methane | 0.149 |
| Cc1cccc(CCCc2ccccc2)c1 + ClCl (chlorine) = Cc1cccc(CCCc2ccccc2)c1Cl + Cl (hydrogen chloride) | chlorination of the aromatic ring | -1.319 |
| Cc1cccc(CCCc2ccccc2)c1 + O[N+](=O)[O-] (nitric acid) = Cc1cc(CCCc2ccccc2)ccc1[N+](=O)[O-] + O (water) | nitration of the aromatic ring with nitric acid | -1.280 |
| Cc1cccc(CCCc2ccccc2)c1 + C (methane) = CCCc1cccc(C)c1 + Cc1ccccc1 (toluene) | exchange of groups with methane | 0.165 |
| Cc1cccc(CCCc2ccccc2)c1 + ClCl (chlorine) = Cc1cccc(CCC(Cl)c2ccccc2)c1 + Cl (hydrogen chloride) | chlorination of a saturated carbon | -1.330 |
| Cc1cccc(CCCc2ccccc2)c1 + O[N+](=O)[O-] (nitric acid) = Cc1cccc(CCCc2ccccc2)c1[N+](=O)[O-] + O (water) | nitration of the aromatic ring with nitric acid | -1.224 |
| Cc1cccc(CCCc2ccccc2)c1 + ClCl (chlorine) = Cc1ccc(Cl)c(CCCc2ccccc2)c1 + Cl (hydrogen chloride) | chlorination of the aromatic ring | -1.302 |
| Cc1cccc(CCCc2ccccc2)c1 + ClCl (chlorine) = Cc1cccc(CC(Cl)Cc2ccccc2)c1 + Cl (hydrogen chloride) | chlorination of a saturated carbon | -1.351 |
| Cc1cccc(CC[N+](=O)[O-])c1 + ClCl (chlorine) = Cc1cccc(CC[N+](=O)[O-])c1Cl + Cl (hydrogen chloride) | chlorination of the aromatic ring | -1.335 |
| Cc1cccc(CC[N+](=O)[O-])c1 + ClCl (chlorine) = Cc1cccc(CC(Cl)[N+](=O)[O-])c1 + Cl (hydrogen chloride) | chlorination of a saturated carbon | -1.113 |
| Cc1cccc(CC[N+](=O)[O-])c1 + O[N+](=O)[O-] (nitric acid) = Cc1ccc([N+](=O)[O-])c(CC[N+](=O)[O-])c1 + O (water) | nitration of the aromatic ring with nitric acid | -1.280 |
| Cc1cccc(CC[N+](=O)[O-])c1 + C (methane) = CCc1cccc(C)c1 + C[N+](=O)[O-] (nitromethane) | exchange of groups with methane | 0.226 |
| Cc1cccc(CC[N+](=O)[O-])c1 + 3 [H][H] (hydrogen) = Cc1cccc(CCN)c1 + 2 O (water) | reduction of the nitro group with hydrogen | -4.462 |
| Cc1cccc(CC[N+](=O)[O-])c1 + ClCl (chlorine) = O=[N+]([O-])CCc1cccc(CCl)c1 + Cl (hydrogen chloride) | chlorination of a saturated carbon | -1.176 |
| Cc1cccc(CC[N+](=O)[O-])c1 + ClCl (chlorine) = Cc1ccc(Cl)c(CC[N+](=O)[O-])c1 + Cl (hydrogen chloride) | chlorination of the aromatic ring | -1.313 |
| Cc1cccc(CC[N+](=O)[O-])c1 + O[N+](=O)[O-] (nitric acid) = Cc1cccc(CC[N+](=O)[O-])c1[N+](=O)[O-] + O (water) | nitration of the aromatic ring with nitric acid | -1.221 |